# Geometry and vibrations (calculated, gas phase, Å, at the energy minimum)

## OCC[C@H]1CC[C@H]2CCNC[C@@H]12, C10H19NO

Harmonic vibrations (cm^-1): 54, 81, 123, 150, 169, 199, 245, 269, 318, 339, 386, 407, 467, 472, 538, 596, 610, 620, 788, 806, 817, 845, 867, 896, 906, 941, 961, 979, 1003, 1014, 1038, 1059, 1076, 1082, 1094, 1116, 1139, 1155, 1176, 1196, 1203, 1212, 1236, 1249, 1259, 1291, 1294, 1307, 1312, 1339, 1349, 1350, 1371, 1378, 1386, 1394, 1397, 1409, 1423, 1436, 1480, 1483, 1489, 1495, 1505, 1512, 1516, 1522, 2934, 2942, 3000, 3016, 3020, 3026, 3036, 3044, 3045, 3059, 3072, 3078, 3080, 3086, 3088, 3102, 3108, 3537, 3850
Zero-point energy: 179.7 kcal/mol
Entropy at 298.15 K (vibrations below 60 cm^-1 counted as 60): 439.0 J/(mol K)
Rotational constants (GHz): 1.578, 0.609, 0.527

31
C10H19NO
H 1.093 -1.005 -1.543
C 0.271 -0.339 -1.260
H -1.285 1.188 0.327
H 0.286 -3.034 -1.751
H 1.421 -0.357 2.847
H 2.083 1.250 2.555
H -0.178 2.161 2.244
H -1.766 -0.010 -1.872
C 1.277 0.565 2.281
C -0.066 1.155 2.678
H 0.997 2.354 0.322
C 0.097 -0.471 0.259
H -2.049 -0.394 0.489
N -1.127 0.258 2.235
H -0.072 1.769 -1.644
C 0.772 1.105 -1.451
O -0.449 -3.072 -2.365
H -1.719 -2.303 -0.919
H 1.435 1.180 -2.312
C -0.939 -0.683 -2.116
H 2.201 -0.396 0.606
H 0.090 -1.513 0.591
H -2.017 0.582 2.588
C 1.342 0.255 0.788
H 2.523 1.746 -0.278
H -0.695 -0.515 -3.168
H -2.285 -2.294 -2.587
C -1.175 0.189 0.780
C 1.476 1.485 -0.130
C -1.417 -2.116 -1.955
H -0.123 1.258 3.761

## OCC[C@H]1CC[C@@H]2CCNC[C@H]12, C10H19NO

Harmonic vibrations (cm^-1): 42, 107, 110, 185, 193, 251, 262, 322, 336, 365, 416, 429, 500, 511, 606, 613, 671, 704, 772, 782, 820, 846, 885, 911, 927, 930, 947, 965, 1009, 1020, 1038, 1055, 1074, 1097, 1107, 1128, 1136, 1156, 1178, 1189, 1202, 1223, 1238, 1247, 1266, 1283, 1306, 1310, 1323, 1339, 1341, 1351, 1353, 1364, 1398, 1400, 1403, 1425, 1428, 1451, 1482, 1483, 1493, 1496, 1505, 1514, 1516, 1538, 2944, 2946, 3004, 3008, 3014, 3036, 3039, 3041, 3055, 3058, 3071, 3084, 3086, 3090, 3090, 3106, 3113, 3523, 3663
Zero-point energy: 180.5 kcal/mol
Entropy at 298.15 K (vibrations below 60 cm^-1 counted as 60): 426.3 J/(mol K)
Rotational constants (GHz): 1.227, 0.893, 0.613

31
C10H19NO
H -0.159 -2.113 0.718
C 1.874 -1.508 0.993
C 0.515 -1.217 -1.131
C -1.831 -0.510 -1.141
H -1.644 2.286 -0.856
H 2.503 0.573 -0.472
H 1.341 -1.382 -1.828
H 0.005 1.102 2.096
C 1.578 0.700 0.111
O -0.593 1.831 2.317
N 1.601 -0.108 1.328
H 2.830 -1.601 0.456
C 0.406 0.271 -0.762
H -2.667 -0.993 -0.636
H 0.424 0.865 -1.684
H -1.144 -2.559 -1.592
H -0.796 -1.387 -2.849
H -2.256 0.133 -1.914
H 0.996 -3.087 -0.170
H 1.513 1.750 0.388
C -0.899 2.552 1.139
H -1.543 3.374 1.450
C 0.756 -2.064 0.124
H -0.984 -0.170 0.798
H 0.003 3.004 0.715
H 2.331 0.233 1.941
H 1.954 -2.080 1.917
C -0.846 -1.526 -1.769
H -2.651 1.568 0.395
C -1.005 0.345 -0.163
C -1.615 1.717 0.080

## OCC[C@H]1CC[C@H]2CCO[C@H]12, C9H16O2

Harmonic vibrations (cm^-1): 62, 95, 98, 162, 182, 208, 280, 301, 387, 432, 481, 505, 578, 616, 630, 686, 772, 833, 855, 899, 903, 937, 939, 960, 981, 995, 1020, 1052, 1087, 1113, 1119, 1150, 1155, 1178, 1186, 1197, 1226, 1236, 1256, 1266, 1278, 1298, 1309, 1313, 1322, 1354, 1370, 1383, 1396, 1408, 1415, 1439, 1455, 1478, 1494, 1504, 1511, 1515, 1531, 2945, 2997, 3013, 3018, 3025, 3051, 3054, 3061, 3063, 3068, 3092, 3100, 3104, 3120, 3126, 3725
Zero-point energy: 153.5 kcal/mol
Entropy at 298.15 K (vibrations below 60 cm^-1 counted as 60): 417.8 J/(mol K)
Rotational constants (GHz): 1.580, 0.964, 0.639

27
C9H16O2
H 0.604 1.254 2.724
H 3.162 -0.084 0.683
H -1.221 -1.159 2.926
C 0.502 0.177 2.583
H 1.891 0.953 -1.655
H -0.474 1.253 -2.225
H 2.379 -0.719 -1.481
C 0.264 -0.366 -1.019
H -0.071 -0.204 -3.126
C 1.037 -0.235 1.224
C -0.993 -0.215 2.434
C -0.531 0.161 -2.203
O -2.763 0.409 -1.210
C -1.997 -0.248 -2.201
H 1.107 -1.328 1.193
H -2.449 0.023 -3.154
O -1.258 -0.399 1.021
H 2.266 1.429 0.612
H -2.497 0.074 -0.344
C 2.196 0.354 0.440
C -0.131 0.137 0.351
H 0.965 -0.328 3.427
H -1.658 0.556 2.824
H 0.197 -1.459 -1.001
H -2.077 -1.336 -2.097
C 1.767 0.064 -1.036
H -0.218 1.235 0.311

## OCC[C@H]1CC[C@@H]2CCO[C@@H]12, C9H16O2

Harmonic vibrations (cm^-1): 41, 89, 94, 177, 191, 232, 276, 323, 382, 399, 471, 556, 610, 627, 656, 687, 785, 820, 844, 871, 895, 938, 945, 959, 981, 991, 1024, 1055, 1073, 1093, 1125, 1139, 1148, 1186, 1196, 1208, 1215, 1234, 1256, 1271, 1281, 1299, 1309, 1317, 1323, 1364, 1376, 1392, 1399, 1405, 1417, 1427, 1474, 1493, 1497, 1503, 1514, 1517, 1532, 2950, 2980, 3020, 3030, 3050, 3052, 3055, 3059, 3061, 3074, 3086, 3103, 3103, 3119, 3124, 3680
Zero-point energy: 153.6 kcal/mol
Entropy at 298.15 K (vibrations below 60 cm^-1 counted as 60): 416.1 J/(mol K)
Rotational constants (GHz): 1.479, 1.050, 0.687

27
C9H16O2
O 2.039 1.339 1.776
C -1.094 -0.711 2.184
H 2.006 -0.125 -0.376
H -1.923 -0.416 2.825
H 2.161 1.157 -1.558
C 2.175 1.835 0.462
C -1.525 -1.686 1.064
C 1.670 0.886 -0.618
C -0.967 -1.254 -1.568
H 0.704 -0.298 -2.628
H -1.778 0.622 -0.091
H 1.115 1.079 1.890
H -0.820 0.537 -2.837
C -0.209 0.000 -2.113
C 0.165 0.916 -0.895
H 0.368 -1.486 0.095
H -0.634 -2.172 -2.046
C -0.754 0.301 0.153
H -0.302 -1.134 2.803
C -0.669 -1.184 -0.082
H -2.583 -1.562 0.831
H -2.040 -1.159 -1.741
H 3.242 2.001 0.317
H -1.351 -2.721 1.350
O -0.555 0.475 1.547
H 1.676 2.807 0.355
H -0.117 1.950 -1.098

## OCC[C@H]1CC[C@@H]2CCSCO[C@H]12, C10H18O2S

Harmonic vibrations (cm^-1): 36, 85, 105, 134, 166, 206, 229, 252, 264, 273, 320, 380, 402, 447, 507, 512, 535, 574, 581, 610, 689, 751, 791, 815, 857, 889, 902, 922, 959, 968, 982, 997, 1001, 1040, 1061, 1089, 1097, 1104, 1132, 1136, 1153, 1178, 1201, 1220, 1238, 1243, 1265, 1292, 1297, 1310, 1317, 1331, 1349, 1352, 1357, 1368, 1377, 1393, 1404, 1408, 1415, 1438, 1468, 1478, 1482, 1483, 1496, 1508, 1514, 2986, 3000, 3015, 3017, 3022, 3023, 3026, 3032, 3034, 3039, 3073, 3085, 3096, 3098, 3099, 3103, 3107, 3764
Zero-point energy: 172.6 kcal/mol
Entropy at 298.15 K (vibrations below 60 cm^-1 counted as 60): 460.1 J/(mol K)
Rotational constants (GHz): 0.994, 0.555, 0.382

31
C10H18O2S
H -2.690 -1.039 -1.942
C 0.722 -1.125 2.037
H 2.792 1.982 -0.053
C -0.772 1.074 -1.930
C -0.894 -0.213 -1.120
H -0.958 0.918 -2.992
S 2.420 -0.702 2.448
H 0.403 2.160 0.416
O -1.532 -2.988 -0.349
H 0.852 2.563 -1.889
H -1.494 1.813 -1.570
H 1.767 1.609 2.371
H 3.477 1.330 2.079
H 0.035 -0.466 2.574
H -2.959 0.052 -0.586
H -3.420 -2.349 -0.050
C 0.795 1.283 -0.109
H -0.283 -0.974 -1.615
C 2.248 1.106 0.310
H 0.587 -2.147 2.390
C -2.414 -1.934 -0.012
C 0.649 1.528 -1.618
H -2.237 -1.605 1.018
H -0.648 -2.676 -0.124
H -0.904 0.420 0.953
C -2.310 -0.747 -0.961
H 2.676 0.235 -0.188
C 2.476 0.989 1.817
C -0.177 0.105 0.196
O 0.431 -1.101 0.657
H 1.360 0.898 -2.158

## OCC[C@H]1CC[C@@H]2CO[C@](F)(Cl)C[C@H]12, C10H16ClFO2

Harmonic vibrations (cm^-1): 40, 55, 88, 113, 127, 168, 227, 241, 273, 295, 302, 322, 362, 402, 419, 442, 455, 511, 559, 577, 628, 676, 721, 797, 812, 834, 886, 915, 942, 943, 980, 992, 1018, 1032, 1059, 1084, 1096, 1107, 1122, 1154, 1167, 1170, 1186, 1218, 1218, 1247, 1261, 1262, 1286, 1303, 1306, 1316, 1327, 1339, 1345, 1375, 1376, 1383, 1406, 1422, 1424, 1456, 1476, 1482, 1494, 1514, 1514, 1532, 3005, 3005, 3018, 3025, 3041, 3044, 3048, 3054, 3065, 3071, 3088, 3098, 3110, 3119, 3129, 3859
Zero-point energy: 160.6 kcal/mol
Entropy at 298.15 K (vibrations below 60 cm^-1 counted as 60): 479.6 J/(mol K)
Rotational constants (GHz): 0.856, 0.474, 0.371

30
C10H16ClFO2
C -0.425 1.941 1.113
F 3.258 -0.043 -2.453
H 3.028 -0.329 -0.072
H -2.281 -3.294 0.706
H 1.913 -1.546 -0.688
H 1.033 3.183 -1.032
H -2.766 -1.671 1.221
H -0.978 2.666 0.513
H -0.274 2.394 2.091
O 2.062 1.604 -1.725
C 0.921 1.600 0.440
C -0.474 -0.361 0.280
O -2.623 -1.942 -0.832
C -0.717 -1.830 0.581
C -1.195 0.607 1.223
C 2.037 -0.481 -0.505
H -3.539 -2.211 -0.906
C 2.095 0.247 -1.833
C 0.937 2.102 -0.994
H -0.363 -2.059 1.591
H 1.771 2.038 0.965
Cl 0.785 -0.344 -2.948
H -0.147 -2.451 -0.115
C -2.175 -2.228 0.487
H -1.127 0.222 2.245
H 0.022 1.817 -1.519
H -0.795 -0.165 -0.744
C 0.987 0.068 0.458
H -2.251 0.716 0.986
H 1.281 -0.249 1.465